Calculated geometry and vibrations (isolated molecules, Å, at the energy minimum)

Br[C@H]1SCC[C@H]2CCSC[C@H]21, C8H13BrS2:

24
Br[C@H]1SCC[C@H]2CCSC[C@H]21 C8H13BrS2
H 1.916 -0.523 -0.334
H 0.931 0.263 2.080
H -0.211 1.496 -1.106
C -1.186 -2.260 -0.179
C 1.579 0.395 -0.811
H -1.014 -1.502 1.819
H 1.242 2.729 2.020
C 0.159 0.900 1.640
S -0.353 -2.158 -1.783
C -0.522 -1.366 0.852
C -0.590 -0.382 -1.953
Br 0.038 0.131 -3.723
C 0.824 2.184 1.175
H -1.660 -0.176 -1.980
S 2.233 1.842 0.081
H -2.239 -2.003 -0.312
H 2.009 0.435 -1.809
C -0.552 0.126 0.512
H 0.112 2.841 0.676
C 0.060 0.464 -0.865
H -1.132 -3.307 0.116
H -0.559 1.119 2.432
H -1.600 0.442 0.476
H 0.514 -1.688 0.978

Harmonic vibrations (cm^-1): 61, 106, 114, 170, 211, 230, 249, 280, 311, 333, 362, 466, 489, 548, 590, 672, 692, 694, 750, 787, 798, 832, 908, 920, 938, 977, 1011, 1032, 1048, 1076, 1096, 1133, 1153, 1165, 1183, 1215, 1229, 1241, 1265, 1286, 1310, 1314, 1320, 1342, 1368, 1384, 1399, 1407, 1470, 1480, 1488, 1494, 1503, 3006, 3024, 3030, 3031, 3037, 3050, 3071, 3074, 3075, 3080, 3108, 3110, 3128
Zero-point energy: 125.4 kcal/mol
Entropy at 298.15 K (vibrations below 60 cm^-1 counted as 60): 438.2 J/(mol K)
Rotational constants (GHz): 0.820, 0.479, 0.336

Br[C@H]1SCC[C@@H]2CCSC[C@H]21, C8H13BrS2:

24
Br[C@H]1SCC[C@@H]2CCSC[C@H]21 C8H13BrS2
H -1.802 1.648 1.652
H -3.252 0.657 1.495
H 2.664 -2.464 0.230
H 0.200 -2.311 0.066
H -1.318 -0.758 2.119
H -0.547 -0.445 -1.545
H 0.741 -1.858 1.678
H 1.269 0.798 -2.575
C -2.268 0.850 1.071
H -0.793 1.970 -2.081
C -1.413 -0.406 1.088
C 1.350 0.446 -1.550
H 0.516 0.529 1.124
Br 2.387 1.886 -0.660
H -1.926 -1.190 0.525
C -0.814 1.614 -1.051
H 2.764 -0.766 0.701
S -2.552 1.443 -0.609
C 2.178 -1.494 0.138
S 2.281 -1.072 -1.613
C -0.040 0.303 -0.925
H -0.363 2.384 -0.424
C 0.743 -1.547 0.629
C -0.006 -0.219 0.516

Harmonic vibrations (cm^-1): 78, 94, 124, 168, 211, 252, 276, 298, 324, 338, 358, 435, 488, 498, 555, 637, 689, 703, 741, 784, 821, 849, 886, 910, 931, 1000, 1017, 1050, 1074, 1081, 1088, 1119, 1151, 1164, 1178, 1209, 1242, 1258, 1268, 1275, 1316, 1321, 1322, 1337, 1350, 1388, 1399, 1407, 1468, 1471, 1474, 1479, 1489, 3005, 3016, 3018, 3022, 3038, 3050, 3050, 3065, 3072, 3106, 3108, 3112, 3114
Zero-point energy: 125.3 kcal/mol
Entropy at 298.15 K (vibrations below 60 cm^-1 counted as 60): 435.2 J/(mol K)
Rotational constants (GHz): 0.882, 0.460, 0.363

Br[C@H]1SCC[C@@H]2CCSC[C@@H]21, C8H13BrS2:

24
Br[C@H]1SCC[C@@H]2CCSC[C@@H]21 C8H13BrS2
C 0.702 0.372 1.761
S 0.667 -2.369 1.421
C -0.196 -1.855 -0.080
H -0.764 1.474 0.689
C 0.022 1.488 -1.903
H 2.128 -0.994 2.637
H 1.511 0.278 -0.950
H -2.444 -1.182 -1.355
H 1.412 1.921 -0.337
S -0.956 0.131 -2.583
H -1.667 -0.729 0.965
H 0.006 0.242 2.592
Br -3.238 1.047 -0.656
H 2.360 -0.749 0.912
H -0.872 -2.675 -0.324
C 1.605 -0.850 1.692
C -0.093 0.636 0.480
H 1.310 1.255 1.980
C -0.987 -0.562 0.125
H 0.514 -1.761 -0.901
H -0.653 2.313 -1.672
C 0.813 1.070 -0.673
C -1.858 -0.302 -1.106
H 0.679 1.801 -2.713

Harmonic vibrations (cm^-1): 85, 105, 121, 174, 197, 250, 265, 286, 325, 344, 382, 429, 481, 592, 617, 638, 681, 693, 730, 780, 797, 819, 913, 928, 941, 962, 980, 1036, 1057, 1074, 1100, 1129, 1150, 1153, 1175, 1202, 1232, 1254, 1262, 1281, 1319, 1324, 1331, 1341, 1370, 1380, 1399, 1420, 1470, 1473, 1479, 1484, 1497, 3020, 3026, 3033, 3044, 3048, 3051, 3057, 3074, 3082, 3109, 3110, 3114, 3115
Zero-point energy: 125.5 kcal/mol
Entropy at 298.15 K (vibrations below 60 cm^-1 counted as 60): 433.4 J/(mol K)
Rotational constants (GHz): 1.006, 0.397, 0.365

CC(=O)[C@H]1CC[C@H]([N+](=O)[O-])C1, C7H11NO3:

22
CC(=O)[C@H]1CC[C@H]([N+](=O)[O-])C1 C7H11NO3
C 0.045 -0.545 -0.744
C 1.012 0.623 -0.470
H -0.542 0.802 -3.071
H -1.498 -0.662 -3.212
H -0.802 0.071 2.247
H -2.316 0.878 -2.873
O 2.270 -0.692 2.242
H -0.308 1.801 0.776
H 0.441 -1.214 -1.509
C -1.423 0.290 -2.685
H 0.740 -1.939 0.735
H 1.329 1.691 1.422
C 0.553 1.145 0.891
C -1.283 0.015 -1.211
H 2.026 0.231 -0.399
O -2.178 0.250 -0.426
C 0.092 -0.101 1.662
N 1.139 -0.491 2.664
H -1.021 -1.739 0.748
H 0.995 1.390 -1.243
C -0.073 -1.225 0.622
O 0.804 -0.578 3.834

Harmonic vibrations (cm^-1): 23, 39, 69, 120, 133, 194, 258, 298, 313, 358, 444, 517, 590, 629, 674, 720, 749, 807, 850, 871, 925, 934, 964, 987, 1003, 1018, 1048, 1100, 1106, 1186, 1198, 1207, 1236, 1274, 1306, 1323, 1333, 1362, 1366, 1386, 1411, 1413, 1473, 1473, 1485, 1486, 1502, 1608, 1764, 3044, 3065, 3076, 3080, 3088, 3114, 3117, 3136, 3144, 3165, 3170
Zero-point energy: 114.0 kcal/mol
Entropy at 298.15 K (vibrations below 60 cm^-1 counted as 60): 431.0 J/(mol K)
Rotational constants (GHz): 2.769, 0.649, 0.606